Calculated bond dissociation enthalpies of COC(=O)C1CN(C(=O)O)CCO1 (gas phase, 298.15 K, from a machine-learned potential, ±0.6 kcal/mol)

bond: radicals formed; bond dissociation enthalpy (kcal/mol)
C-O: COC(=O)C1CN([C]=O)CCO1 + [OH]; 108.6
O-H: COC(=O)C1CN(C([O])=O)CCO1 + [H]; 108.4
C-O: C[O] + O=[C]C1CN(C(=O)O)CCO1; 100.2
C-H: [CH2]OC(=O)C1CN(C(=O)O)CCO1 + [H]; 99.8
C-H: COC(=O)C1CN(C(=O)O)C[CH]O1 + [H]; 96.9
C-N: COC(=O)C1C[N]CCO1 + O=[C]O; 96.5
C-H: COC(=O)C1CN(C(=O)O)[CH]CO1 + [H]; 95.1
C-H: COC(=O)C1[CH]N(C(=O)O)CCO1 + [H]; 94.0
C-O: [CH3] + [O]C(=O)C1CN(C(=O)O)CCO1; 88.5
C-C: CO[C]=O + O=C(O)N1C[CH]OCC1; 88.4
C-H: COC(=O)[C]1CN(C(=O)O)CCO1 + [H]; 88.2